# Enthalpies of isomers of C8H7F3N2O (computed, gas phase, 298.15 K, machine-learned potential, ±0.03 eV)

| isomer | enthalpy above the lowest of these (eV) |
| --- | --- |
| CC(=O)Cc1ccnc(C(F)(F)F)n1 | 0.000 |
| C=C(C)c1nccc(OC(F)(F)F)n1 | 0.174 |
| C=CCc1nccc(OC(F)(F)F)n1 | 0.404 |
| C=CCc1ccnc(OC(F)(F)F)n1 | 0.408 |
| FC(F)(F)Oc1nccc(C2CC2)n1 | 0.502 |